Reaction energies (calculated, gas phase, 298.15 K, ±0.02 eV):

reaction,type,reaction enthalpy (eV),Gibbs energy of reaction (eV)
CC#CC(=N)CCN + [H][H] = CC=CC(=N)CCN,hydrogenation of the C#C bond to C=C,-1.771,-1.341
CC#CC(=N)CCN + ClCl = N=C(C#CCCl)CCN + Cl,chlorination of a saturated carbon,-1.004,-0.967